Calculated deprotonation enthalpies (isolated molecules, 298.15 K, ±1.9 kJ/mol)

**C#CC1CC1OCC**

ion formed: atom; deprotonation enthalpy (kJ/mol)
[C-]#CC1CC1OCC: C; 1580

**ON=Cc1cnsc1**

[O-]N=Cc1cnsc1: O; 1455